Calculated positions (Å), relaxed molecules. Atoms in the order of the SMILES, hydrogens last

CO[C@@H](N)C(=O)NCc1ccncc1

Bonds of each atom but hydrogen, with their lengths:
C1: O2 1.422, H15 1.085, H16 1.087, H17 1.095
O2: C1 1.422, C3 1.419
C3: O2 1.419, N4 1.428, C5 1.539, H18 1.093
N4: C3 1.428, H19 1.012, H20 1.007
C5: C3 1.539, O6 1.222, N7 1.348
O6: C5 1.222
N7: C5 1.348, C8 1.452, H21 1.007
C8: N7 1.452, C9 1.506, H22 1.087, H23 1.089
C9: C8 1.506, C10 1.390, C14 1.394
C10: C9 1.390, C11 1.390, H24 1.083
C11: C10 1.390, N12 1.335, H25 1.083
N12: C11 1.335, C13 1.337
C13: N12 1.337, C14 1.389, H26 1.082
C14: C9 1.394, C13 1.389, H27 1.082

Double bond: C5=O6
Aromatic bonds: C9:C10, C9:C14, C10:C11, C11:N12, N12:C13, C13:C14

27
CO[C@@H](N)C(=O)NCc1ccncc1
C -2.505 0.244 0.446
O -2.473 0.850 -0.840
C -1.636 1.994 -0.908
N -1.903 2.957 0.112
C -0.157 1.577 -0.828
O 0.687 2.273 -0.284
N 0.107 0.409 -1.447
C 1.418 -0.210 -1.376
C 1.553 -1.102 -0.170
C 1.445 -2.484 -0.274
C 1.527 -3.259 0.877
N 1.709 -2.754 2.099
C 1.816 -1.424 2.189
C 1.747 -0.564 1.101
H -3.152 -0.622 0.356
H -2.897 0.933 1.190
H -1.507 -0.082 0.758
H -1.814 2.372 -1.918
H -1.031 3.347 0.447
H -2.511 3.695 -0.204
H -0.695 -0.144 -1.702
H 2.148 0.595 -1.335
H 1.580 -0.782 -2.288
H 1.300 -2.958 -1.237
H 1.444 -4.337 0.817
H 1.969 -1.029 3.185
H 1.835 0.506 1.234

C#C[C@@H]1CC[C@@H](Oc2ccccc2)C1=O

Bonds of each atom but hydrogen, with their lengths:
C1: C2 1.204, H16 1.062
C2: C1 1.204, C3 1.453
C3: C2 1.453, C4 1.537, C14 1.538, H17 1.095
C4: C3 1.537, C5 1.529, H18 1.088, H19 1.091
C5: C4 1.529, C6 1.520, H20 1.086, H21 1.092
C6: C5 1.520, O7 1.405, C14 1.534, H22 1.096
O7: C6 1.405, C8 1.371
C8: O7 1.371, C9 1.390, C13 1.392
C9: C8 1.390, C10 1.393, H23 1.079
C10: C9 1.393, C11 1.388, H24 1.080
C11: C10 1.388, C12 1.393, H25 1.080
C12: C11 1.393, C13 1.387, H26 1.081
C13: C8 1.392, C12 1.387, H27 1.080
C14: C3 1.538, C6 1.534, O15 1.201
O15: C14 1.201

Double bond: C14=O15
Triple bond: C1#C2
Aromatic bonds: C8:C9, C8:C13, C9:C10, C10:C11, C11:C12, C12:C13

27
C#C[C@@H]1CC[C@@H](Oc2ccccc2)C1=O
C -3.597 -0.784 3.260
C -2.700 -0.102 2.836
C -1.636 0.722 2.287
C -2.086 1.848 1.342
C -0.846 2.121 0.491
C -0.329 0.728 0.172
O 1.029 0.760 -0.186
C 1.502 -0.199 -1.044
C 0.890 -1.430 -1.251
C 1.455 -2.323 -2.159
C 2.622 -2.006 -2.841
C 3.234 -0.776 -2.609
C 2.677 0.127 -1.716
C -0.611 -0.066 1.454
O -0.087 -1.099 1.771
H -4.381 -1.388 3.644
H -1.056 1.157 3.108
H -2.437 2.724 1.883
H -2.906 1.490 0.718
H -1.054 2.702 -0.403
H -0.087 2.646 1.074
H -0.930 0.284 -0.630
H 0.016 -1.717 -0.687
H 0.981 -3.281 -2.317
H 3.054 -2.708 -3.539
H 4.146 -0.517 -3.128
H 3.132 1.089 -1.530

C/C=C\[C@@H](O)Oc1ccccc1

Bonds of each atom but hydrogen, with their lengths:
C1: C2 1.496, H13 1.091, H14 1.090, H15 1.086
C2: C1 1.496, C3 1.333, H16 1.084
C3: C2 1.333, C4 1.501, H17 1.082
C4: C3 1.501, O5 1.405, O6 1.411, H18 1.091
O5: C4 1.405, H19 0.961
O6: C4 1.411, C7 1.370
C7: O6 1.370, C8 1.393, C12 1.391
C8: C7 1.393, C9 1.387, H20 1.080
C9: C8 1.387, C10 1.393, H21 1.081
C10: C9 1.393, C11 1.387, H22 1.081
C11: C10 1.387, C12 1.395, H23 1.081
C12: C7 1.391, C11 1.395, H24 1.079

Double bond: C2=C3
Aromatic bonds: C7:C8, C7:C12, C8:C9, C9:C10, C10:C11, C11:C12

24
C/C=C\[C@@H](O)Oc1ccccc1
C -3.250 -2.004 0.836
C -2.043 -2.234 1.689
C -0.903 -1.545 1.638
C -0.655 -0.398 0.702
O -1.419 0.739 1.016
O 0.730 -0.140 0.774
C 1.292 0.615 -0.222
C 2.684 0.591 -0.275
C 3.351 1.315 -1.252
C 2.636 2.063 -2.185
C 1.251 2.084 -2.120
C 0.566 1.369 -1.138
H -4.112 -1.760 1.459
H -3.503 -2.908 0.283
H -3.109 -1.188 0.133
H -2.114 -3.037 2.414
H -0.080 -1.792 2.296
H -0.918 -0.642 -0.328
H -1.389 0.856 1.969
H 3.221 -0.001 0.452
H 4.431 1.290 -1.288
H 3.156 2.625 -2.948
H 0.685 2.671 -2.830
H -0.509 1.432 -1.076